Conformers of COc1ncncc1C[C@@H]1CCCOC1, computed (gas phase, atoms numbered as in the SMILES, hydrogens last, from a machine-learned potential, ±0.4 kJ/mol):

conformer: shape | relative energy (kJ/mol)
- 1: C1-O2-C3-N4 -1°; C7-C8-C9-C10 103°; C8-C9-C10-C11 -65°; C9 on C10 equatorial | 0.00
- 2: C1-O2-C3-N4 -1°; C7-C8-C9-C10 -105°; C8-C9-C10-C11 -175°; C9 on C10 equatorial | 0.84
- 3: C1-O2-C3-N4 -1°; C7-C8-C9-C10 33°; C8-C9-C10-C11 -175°; C9 on C10 equatorial | 7.92
- 4: C1-O2-C3-N4 2°; C7-C8-C9-C10 87°; C8-C9-C10-C11 60°; C9 on C10 axial | 16.06